**Calculated conformers (isolated molecules, atoms numbered as in the SMILES, hydrogens last, from a machine-learned potential, ±0.4 kJ/mol)**

CC(C)C/C=N\CCO:

| conformer | shape | energy above the lowest (kJ/mol) |
| --- | --- | --- |
| 1 | C1-C2-C4-C5 -65°; C2-C4-C5-N6 117°; C5-N6-C7-C8 -170°; N6-C7-C8-O9 -56°; C7-C8-O9-H24 49°; hydrogen bond O9-H···N6 2.26 Å | 0.00 |
| 2 | C1-C2-C4-C5 -66°; C2-C4-C5-N6 114°; C5-N6-C7-C8 179°; N6-C7-C8-O9 56°; C7-C8-O9-H24 -52°; hydrogen bond O9-H···N6 2.28 Å | 0.15 |
| 3 | C1-C2-C4-C5 60°; C2-C4-C5-N6 93°; C5-N6-C7-C8 -160°; N6-C7-C8-O9 -56°; C7-C8-O9-H24 47°; hydrogen bond O9-H···N6 2.24 Å | 2.20 |
| 4 | C1-C2-C4-C5 -178°; C2-C4-C5-N6 94°; C5-N6-C7-C8 -166°; N6-C7-C8-O9 -56°; C7-C8-O9-H24 49°; hydrogen bond O9-H···N6 2.26 Å | 2.27 |
| 5 | C1-C2-C4-C5 57°; C2-C4-C5-N6 110°; C5-N6-C7-C8 -167°; N6-C7-C8-O9 -56°; C7-C8-O9-H24 49°; hydrogen bond O9-H···N6 2.25 Å | 3.85 |

O=C(O)CC(=O)/C=C\c1ccc(F)cc1:

| conformer | shape | energy above the lowest (kJ/mol) |
| --- | --- | --- |
| 1 | O1-C2-O3-H16 -175°; O1-C2-C4-C5 145°; C2-C4-C5-O6 47°; C4-C5-C7-C8 44°; C7-C8-C9-C10 -145°; hydrogen bond O3-H···O6 1.80 Å | 0.00 |
| 2 | O1-C2-O3-H16 -173°; O1-C2-C4-C5 146°; C2-C4-C5-O6 41°; C4-C5-C7-C8 -32°; C7-C8-C9-C10 -46°; hydrogen bond O3-H···O6 1.78 Å | 6.09 |
| 3 | O1-C2-O3-H16 3°; O1-C2-C4-C5 -110°; C2-C4-C5-O6 20°; C4-C5-C7-C8 54°; C7-C8-C9-C10 -148° | 6.14 |
| 4 | O1-C2-O3-H16 0°; O1-C2-C4-C5 -7°; C2-C4-C5-O6 -101°; C4-C5-C7-C8 57°; C7-C8-C9-C10 36° | 7.43 |
| 5 | O1-C2-O3-H16 0°; O1-C2-C4-C5 -12°; C2-C4-C5-O6 123°; C4-C5-C7-C8 -18°; C7-C8-C9-C10 116° | 8.15 |

C1OC[C@@H]2SC[C@H]2O1:

| conformer | shape | energy above the lowest (kJ/mol) |
| --- | --- | --- |
| 1 | S5 on C4 equatorial; C6 on C7 equatorial | 0.00 |
| 2 | differs in other angles | 16.38 |

C=C[C@@H](CF)C[C@H](C=C)C(F)(F)F:

| conformer | shape | energy above the lowest (kJ/mol) |
| --- | --- | --- |
| 1 | C1-C2-C3-C4 113°; C2-C3-C4-F5 -175°; C2-C3-C6-C7 169°; C3-C6-C7-C8 -63°; C6-C7-C8-C9 115° | 0.00 |
| 2 | C1-C2-C3-C4 -10°; C2-C3-C4-F5 73°; C2-C3-C6-C7 175°; C3-C6-C7-C8 -58°; C6-C7-C8-C9 125° | 2.38 |
| 3 | C1-C2-C3-C4 120°; C2-C3-C4-F5 -60°; C2-C3-C6-C7 175°; C3-C6-C7-C8 -58°; C6-C7-C8-C9 122° | 3.83 |
| 4 | C1-C2-C3-C4 123°; C2-C3-C4-F5 177°; C2-C3-C6-C7 -48°; C3-C6-C7-C8 -67°; C6-C7-C8-C9 133° | 6.24 |
| 5 | C1-C2-C3-C4 -141°; C2-C3-C4-F5 -65°; C2-C3-C6-C7 -67°; C3-C6-C7-C8 -85°; C6-C7-C8-C9 128° | 8.66 |